# Conformers (calculated, gas phase, atoms numbered as in the SMILES, hydrogens last, ±0.1 kcal/mol)

## O=C(Nc1cc[nH]n1)Nc1sc2c(c1F)C[C@@H](Cl)[C@@H](Cl)[C@@H]2CCO

conformer,shape,energy above the lowest (kcal/mol)
1,O1-C2-N3-C4 180°; C2-N3-C4-C5 -179°; O1-C2-N9-C10 -1°; C2-N9-C10-S11 0°; C19-C21-C22-C23 -65°; hydrogen bond N9-H···N8 1.91 Å,0.00
2,O1-C2-N3-C4 -180°; C2-N3-C4-C5 179°; O1-C2-N9-C10 -1°; C2-N9-C10-S11 1°; C19-C21-C22-C23 -42°; hydrogen bond N9-H···N8 1.91 Å,1.03
3,O1-C2-N3-C4 178°; C2-N3-C4-C5 -177°; O1-C2-N9-C10 -1°; C2-N9-C10-S11 -2°; C19-C21-C22-C23 171°; hydrogen bond N9-H···N8 1.90 Å,2.52
4,O1-C2-N3-C4 180°; C2-N3-C4-C5 -180°; O1-C2-N9-C10 0°; C2-N9-C10-S11 -1°; C19-C21-C22-C23 72°; hydrogen bond N9-H···N8 1.90 Å,2.66
5,O1-C2-N3-C4 -176°; C2-N3-C4-C5 -51°; O1-C2-N9-C10 0°; C2-N9-C10-S11 -3°; C19-C21-C22-C23 58°,3.88

## O=C(Nc1cc[nH]n1)Nc1sc2c(c1F)C[C@@H](Cl)[C@@H](Cl)[C@H]2CCO

conformer,shape,energy above the lowest (kcal/mol)
1,O1-C2-N3-C4 178°; C2-N3-C4-C5 -178°; O1-C2-N9-C10 0°; C2-N9-C10-S11 -4°; C19-C21-C22-C23 -56°; hydrogen bond N9-H···N8 1.91 Å,0.00
2,O1-C2-N3-C4 180°; C2-N3-C4-C5 -179°; O1-C2-N9-C10 0°; C2-N9-C10-S11 -2°; C19-C21-C22-C23 -152°; hydrogen bond N9-H···N8 1.90 Å,1.31
3,O1-C2-N3-C4 174°; C2-N3-C4-C5 51°; O1-C2-N9-C10 0°; C2-N9-C10-S11 -2°; C19-C21-C22-C23 -53°,2.20
4,O1-C2-N3-C4 1°; C2-N3-C4-C5 0°; O1-C2-N9-C10 179°; C2-N9-C10-S11 87°; C19-C21-C22-C23 -151°,2.71
5,O1-C2-N3-C4 -175°; C2-N3-C4-C5 -50°; O1-C2-N9-C10 0°; C2-N9-C10-S11 -1°; C19-C21-C22-C23 -64°,2.82

## O=C(Nc1cc[nH]n1)Nc1sc2c(c1F)C[C@@H](Cl)[C@H](Cl)[C@@H]2CCO

conformer,shape,energy above the lowest (kcal/mol)
1,O1-C2-N3-C4 -179°; C2-N3-C4-C5 179°; O1-C2-N9-C10 1°; C2-N9-C10-S11 2°; C19-C21-C22-C23 156°; hydrogen bond N9-H···N8 1.91 Å,0.00
2,O1-C2-N3-C4 -180°; C2-N3-C4-C5 180°; O1-C2-N9-C10 0°; C2-N9-C10-S11 0°; C19-C21-C22-C23 -73°; hydrogen bond N9-H···N8 1.91 Å,1.75
3,O1-C2-N3-C4 -179°; C2-N3-C4-C5 179°; O1-C2-N9-C10 0°; C2-N9-C10-S11 2°; C19-C21-C22-C23 -71°; hydrogen bond N9-H···N8 1.91 Å,1.97
4,O1-C2-N3-C4 -180°; C2-N3-C4-C5 -179°; O1-C2-N9-C10 0°; C2-N9-C10-S11 0°; C19-C21-C22-C23 -62°; hydrogen bond N9-H···N8 1.90 Å,2.89
5,O1-C2-N3-C4 -1°; C2-N3-C4-C5 5°; O1-C2-N9-C10 -1°; C2-N9-C10-S11 5°; C19-C21-C22-C23 56°,2.93

## O=C(Nc1cc[nH]n1)Nc1sc2c(c1F)C[C@@H](Cl)[C@H](Cl)[C@H]2CCO

conformer,shape,energy above the lowest (kcal/mol)
1,O1-C2-N3-C4 180°; C2-N3-C4-C5 -180°; O1-C2-N9-C10 0°; C2-N9-C10-S11 -1°; C19-C21-C22-C23 -152°; hydrogen bond N9-H···N8 1.91 Å,0.00
2,O1-C2-N3-C4 177°; C2-N3-C4-C5 -177°; O1-C2-N9-C10 0°; C2-N9-C10-S11 -4°; C19-C21-C22-C23 43°; hydrogen bond N9-H···N8 1.91 Å,0.88
3,O1-C2-N3-C4 178°; C2-N3-C4-C5 -177°; O1-C2-N9-C10 -1°; C2-N9-C10-S11 2°; C19-C21-C22-C23 -148°; hydrogen bond N9-H···N8 1.90 Å,0.93
4,O1-C2-N3-C4 -2°; C2-N3-C4-C5 5°; O1-C2-N9-C10 0°; C2-N9-C10-S11 1°; C19-C21-C22-C23 71°,2.92
5,O1-C2-N3-C4 0°; C2-N3-C4-C5 -4°; O1-C2-N9-C10 2°; C2-N9-C10-S11 -5°; C19-C21-C22-C23 -48°,3.82

## O=C(CBr)/N=C/c1ccco1

conformer,shape,energy above the lowest (kcal/mol)
1,O1-C2-C3-Br4 116°; O1-C2-N5-C6 -40°; N5-C6-C7-C8 0°,0.00
2,O1-C2-C3-Br4 115°; O1-C2-N5-C6 -43°; N5-C6-C7-C8 179°,0.32
3,O1-C2-C3-Br4 112°; O1-C2-N5-C6 -48°; N5-C6-C7-C8 178°,0.34

## O=C(CBr)/N=C\c1ccco1

conformer,shape,energy above the lowest (kcal/mol)
1,O1-C2-C3-Br4 -119°; O1-C2-N5-C6 73°; N5-C6-C7-C8 -12°,0.00
2,O1-C2-C3-Br4 -11°; O1-C2-N5-C6 91°; N5-C6-C7-C8 -177°,1.12
3,O1-C2-C3-Br4 57°; O1-C2-N5-C6 -77°; N5-C6-C7-C8 7°,1.66
4,O1-C2-C3-Br4 97°; O1-C2-N5-C6 91°; N5-C6-C7-C8 -176°,1.82
5,O1-C2-C3-Br4 126°; O1-C2-N5-C6 92°; N5-C6-C7-C8 -177°,1.86